## Bond lengths and angles, calculated (isolated molecules, atoms numbered as in the SMILES, hydrogens last)

### O=C(C[C@H]1CCCCCN1)c1ncc[nH]1

bond: length (Å)
- O1=C2: 1.220
- C2-C3: 1.503
- C3-C4: 1.538
- C4-C5: 1.530
- C5-C6: 1.529
- C6-C7: 1.531
- C7-C8: 1.529
- C8-C9: 1.521
- C9-N10: 1.457
- C2-C11: 1.473
- C11:N12: 1.321
- N12:C13: 1.367
- C13:C14: 1.375
- C14:N15: 1.363
- N10-C4: 1.458
- N15:C11: 1.356
- C3-H16: 1.091
- C3-H17: 1.089
- C4-H18: 1.101
- C5-H19: 1.093
- C5-H20: 1.094
- C6-H21: 1.091
- C6-H22: 1.091
- C7-H23: 1.091
- C7-H24: 1.095
- C8-H25: 1.093
- C8-H26: 1.093
- C9-H27: 1.102
- C9-H28: 1.091
- N10-H29: 1.012
- C13-H30: 1.075
- C14-H31: 1.074
- N15-H32: 1.006

angle: value (degrees)
- O1-C2-C3: 122.6
- O1-C2-C11: 118.3
- C3-C2-C11: 119.1
- C2-C3-C4: 112.5
- C3-C4-C5: 109.0
- C3-C4-N10: 111.0
- C5-C4-N10: 111.8
- C4-C5-C6: 114.8
- C5-C6-C7: 115.4
- C6-C7-C8: 113.0
- C7-C8-C9: 115.2
- C8-C9-N10: 113.1
- C9-N10-C4: 113.1
- C2-C11-N12: 128.0

### O=C(C[C@H]1CCCCN1)[C@]12CCNC[C@H]1CNCN2

bond: length (Å)
- O1=C2: 1.214
- C2-C3: 1.513
- C3-C4: 1.524
- C4-C5: 1.533
- C5-C6: 1.526
- C6-C7: 1.525
- C7-C8: 1.525
- C8-N9: 1.463
- C2-C10: 1.544
- C10-C11: 1.541
- C11-C12: 1.518
- C12-N13: 1.458
- N13-C14: 1.460
- C14-C15: 1.525
- C15-C16: 1.525
- C16-N17: 1.457
- N17-C18: 1.452
- C18-N19: 1.457
- N9-C4: 1.468
- C15-C10: 1.541
- N19-C10: 1.459
- C3-H20: 1.094
- C3-H21: 1.091
- C4-H22: 1.090
- C5-H23: 1.094
- C5-H24: 1.091
- C6-H25: 1.094
- C6-H26: 1.091
- C7-H27: 1.094
- C7-H28: 1.092
- C8-H29: 1.093
- C8-H30: 1.090
- N9-H31: 1.013
- C11-H32: 1.093
- C11-H33: 1.092
- C12-H34: 1.097
- C12-H35: 1.090
- N13-H36: 1.011
- C14-H37: 1.091
- C14-H38: 1.094
- C15-H39: 1.091
- C16-H40: 1.091
- C16-H41: 1.102
- N17-H42: 1.011
- C18-H43: 1.089
- C18-H44: 1.104
- N19-H45: 1.014

angle: value (degrees)
- O1-C2-C3: 121.5
- O1-C2-C10: 119.5
- C3-C2-C10: 119.0
- C2-C3-C4: 113.5
- C3-C4-C5: 112.4
- C3-C4-N9: 108.9
- C5-C4-N9: 112.9
- C4-C5-C6: 112.0
- C5-C6-C7: 110.2
- C6-C7-C8: 110.2
- C7-C8-N9: 113.9
- C8-N9-C4: 113.5
- C2-C10-C11: 104.7
- C2-C10-C15: 112.8

### O=C(C[C@H]1CCCCN1)[C@@]12CCNC[C@H]1CNCN2

bond: length (Å)
- O1=C2: 1.211
- C2-C3: 1.520
- C3-C4: 1.518
- C4-C5: 1.528
- C5-C6: 1.526
- C6-C7: 1.525
- C7-C8: 1.525
- C8-N9: 1.460
- C2-C10: 1.540
- C10-C11: 1.531
- C11-C12: 1.531
- C12-N13: 1.458
- N13-C14: 1.463
- C14-C15: 1.527
- C15-C16: 1.520
- C16-N17: 1.466
- N17-C18: 1.462
- C18-N19: 1.455
- N9-C4: 1.463
- C15-C10: 1.539
- N19-C10: 1.468
- C3-H20: 1.090
- C3-H21: 1.095
- C4-H22: 1.094
- C5-H23: 1.092
- C5-H24: 1.096
- C6-H25: 1.094
- C6-H26: 1.091
- C7-H27: 1.094
- C7-H28: 1.092
- C8-H29: 1.094
- C8-H30: 1.090
- N9-H31: 1.016
- C11-H32: 1.091
- C11-H33: 1.095
- C12-H34: 1.090
- C12-H35: 1.094
- N13-H36: 1.014
- C14-H37: 1.089
- C14-H38: 1.091
- C15-H39: 1.099
- C16-H40: 1.096
- C16-H41: 1.091
- N17-H42: 1.012
- C18-H43: 1.097
- C18-H44: 1.089
- N19-H45: 1.015

angle: value (degrees)
- O1-C2-C3: 120.4
- O1-C2-C10: 122.7
- C3-C2-C10: 116.8
- C2-C3-C4: 112.3
- C3-C4-C5: 111.7
- C3-C4-N9: 108.5
- C5-C4-N9: 112.8
- C4-C5-C6: 110.8
- C5-C6-C7: 110.6
- C6-C7-C8: 110.3
- C7-C8-N9: 113.5
- C8-N9-C4: 112.1
- C2-C10-C11: 107.5
- C2-C10-C15: 114.3

### O=C(C[C@H]1CCCCN1)[C@@H]1CCCCN1

bond: length (Å)
- O1=C2: 1.212
- C2-C3: 1.512
- C3-C4: 1.534
- C4-C5: 1.533
- C5-C6: 1.527
- C6-C7: 1.525
- C7-C8: 1.525
- C8-N9: 1.464
- C2-C10: 1.518
- C10-C11: 1.527
- C11-C12: 1.528
- C12-C13: 1.526
- C13-C14: 1.521
- C14-N15: 1.453
- N9-C4: 1.466
- N15-C10: 1.446
- C3-H16: 1.088
- C3-H17: 1.092
- C4-H18: 1.092
- C5-H19: 1.092
- C5-H20: 1.094
- C6-H21: 1.093
- C6-H22: 1.090
- C7-H23: 1.091
- C7-H24: 1.095
- C8-H25: 1.090
- C8-H26: 1.092
- N9-H27: 1.013
- C10-H28: 1.106
- C11-H29: 1.091
- C11-H30: 1.093
- C12-H31: 1.091
- C12-H32: 1.095
- C13-H33: 1.092
- C13-H34: 1.091
- C14-H35: 1.089
- C14-H36: 1.103
- N15-H37: 1.010

angle: value (degrees)
- O1-C2-C3: 120.9
- O1-C2-C10: 120.8
- C3-C2-C10: 118.3
- C2-C3-C4: 112.2
- C3-C4-C5: 111.3
- C3-C4-N9: 109.5
- C5-C4-N9: 113.0
- C4-C5-C6: 111.9
- C5-C6-C7: 110.4
- C6-C7-C8: 110.5
- C7-C8-N9: 113.4
- C8-N9-C4: 113.1
- C2-C10-C11: 114.5
- C2-C10-N15: 109.8

### O=C(C[C@H]1CCCCN1)c1ncnn1CCc1ccccc1

bond: length (Å)
- O1=C2: 1.216
- C2-C3: 1.506
- C3-C4: 1.528
- C4-C5: 1.525
- C5-C6: 1.526
- C6-C7: 1.525
- C7-C8: 1.526
- C8-N9: 1.461
- C2-C10: 1.481
- C10:N11: 1.331
- N11:C12: 1.349
- C12:N13: 1.327
- N13:N14: 1.344
- N14-C15: 1.455
- C15-C16: 1.528
- C16-C17: 1.503
- C17:C18: 1.393
- C18:C19: 1.392
- C19:C20: 1.389
- C20:C21: 1.392
- C21:C22: 1.389
- N9-C4: 1.463
- N14:C10: 1.348
- C22:C17: 1.396
- C3-H23: 1.089
- C3-H24: 1.089
- C4-H25: 1.096
- C5-H26: 1.092
- C5-H27: 1.095
- C6-H28: 1.094
- C6-H29: 1.090
- C7-H30: 1.094
- C7-H31: 1.091
- C8-H32: 1.094
- C8-H33: 1.090
- N9-H34: 1.016
- C12-H35: 1.076
- C15-H36: 1.085
- C15-H37: 1.087
- C16-H38: 1.090
- C16-H39: 1.091
- C18-H40: 1.083
- C19-H41: 1.081
- C20-H42: 1.081
- C21-H43: 1.081
- C22-H44: 1.083

angle: value (degrees)
- O1-C2-C3: 122.1
- O1-C2-C10: 121.2
- C3-C2-C10: 116.7
- C2-C3-C4: 108.1
- C3-C4-C5: 112.0
- C3-C4-N9: 108.6
- C5-C4-N9: 113.4
- C4-C5-C6: 110.4
- C5-C6-C7: 110.4
- C6-C7-C8: 110.3
- C7-C8-N9: 113.6
- C8-N9-C4: 112.1
- C2-C10-N11: 125.1
- C2-C10-N14: 124.9